Computed enthalpies of isomers (isolated molecules, 298.15 K):

C11H13NO2S (±3 kJ/mol)

isomer: enthalpy above the lowest of these (kJ/mol)
- COc1ccc(C(=S)CNC(C)=O)cc1: 0.0
- C[S@@](=O)[C@@](O)(C#N)CCc1ccccc1: 67.6
- C=C[C@@H](NC(C)=O)S/C=C/c1ccco1: 96.4
- C=C(CO/C=C\c1ccncc1)[S@@](C)=O: 205.0
- C=C(CO/C=C/[S@@](C)=O)c1ccncc1: 211.8
- CC(C)CC(=S)c1ccc([N+](=O)[O-])cc1: 249.1

C8H9NO2 (±0.9 kJ/mol)

- C=CC[C@@H]1C(=O)OC[C@H]1C#N: 0.0
- C=CC[C@@H]1C(=O)OC[C@@H]1C#N: 4.2

C5H7N3O2 (±0.8 kJ/mol)

- C/N=C(/CCC#N)[N+](=O)[O-]: 0.0
- C/N=C(\CCC#N)[N+](=O)[O-]: 4.6

C11H12ClF3 (±3 kJ/mol)

- FC(F)(F)CC[C@@H](Cl)Cc1ccccc1: 0.0
- C[C@@H](Cl)CCc1ccc(C(F)(F)F)cc1: 4.1
- CC[C@@H](Cl)Cc1ccc(C(F)(F)F)cc1: 9.3
- Cc1ccc(CC[C@@H](Cl)C(F)(F)F)cc1: 11.2
- CC(C)(C)c1c(Cl)cccc1C(F)(F)F: 93.3

C8H15NO2 (±0.9 kJ/mol)

- CC[C@@H]1CCC[C@H]([N+](=O)[O-])C1: 0.0
- CC[C@@H]1CCC[C@@H]([N+](=O)[O-])C1: 7.1

C15H22N2O2 (±1.2 kJ/mol)

- c1nc(OC[C@@H]2CC[C@@H]3O[C@@H]4CCC[C@@H]4C[C@@H]23)c[nH]1: 0.0
- c1nc(OC[C@@H]2CC[C@H]3O[C@@H]4CCC[C@@H]4C[C@@H]23)c[nH]1: 7.2
- c1nc(OC[C@@H]2CC[C@@H]3O[C@H]4CCC[C@H]4C[C@@H]23)c[nH]1: 13.1
- c1nc(OC[C@@H]2CC[C@@H]3O[C@@H]4CCC[C@H]4C[C@H]23)c[nH]1: 14.2

C12H21N3O5 (±1.3 kJ/mol)

- COC(=O)[C@@H]1[C@@H]2OCCC[C@@H]2[C@@H](NN)CC[C@H]1[N+](=O)[O-]: 0.0
- COC(=O)[C@@H]1[C@@H]2OCCC[C@H]2[C@@H](NN)CC[C@@H]1[N+](=O)[O-]: 3.5
- COC(=O)[C@@H]1[C@@H]2OCCC[C@@H]2[C@H](NN)CC[C@H]1[N+](=O)[O-]: 12.4
- COC(=O)[C@@H]1[C@@H]2OCCC[C@@H]2[C@H](NN)CC[C@@H]1[N+](=O)[O-]: 26.7

C6H10O (±0.7 kJ/mol)

- O[C@@H]1C[C@H]1C1CC1: 0.0
- O[C@@H]1C[C@@H]1C1CC1: 2.7